# Calculated tautomeric equilibria (gas phase, 298.15 K, ±2 kJ/mol)

| tautomer A | tautomer B | ΔH (A to B) (kJ/mol) | ΔG (A to B) (kJ/mol) | B at equilibrium (%) |
| --- | --- | --- | --- | --- |
| COC1CCC1(CN=O)NO | COC1CCC1(C=NO)NO | -59 | -57 | >99 |